Isomers, calculated (gas phase, 298.15 K)

**C12H14ClNO (±0.011 eV)**

| isomer | ΔH relative to the lowest isomer listed (eV) |
| --- | --- |
| C=C[C@@H](CO)N/C=C\c1ccc(Cl)cc1 | 0.023 |
| C=C[C@@H](CO)N/C=C/c1ccc(Cl)cc1 | 0.000 |

**C11H10FNO (±0.01 eV)**

| isomer | ΔH relative to the lowest isomer listed (eV) |
| --- | --- |
| N#CC/C=C\OCc1ccc(F)cc1 | 0.000 |
| N#CC/C=C/OCc1ccc(F)cc1 | 0.029 |

**C13H15NO4 (±0.03 eV)**

| isomer | ΔH relative to the lowest isomer listed (eV) |
| --- | --- |
| COc1ccc(C(=O)/C=C/[C@@H](O)NC(C)=O)cc1 | 0.000 |
| CCc1c(CCO)ncc(C#CO)c1C(=O)OC | 1.680 |
| C=CO[C@@H](/C=C/CCO)c1ccc([N+](=O)[O-])cc1 | 3.935 |
| C=C(C)[C@@H](O)CC(=O)Cc1ccc([N+](=O)[O-])cc1 | 2.743 |
| O=C1[C@@H](CCO)CC[C@@H]1c1ccc([N+](=O)[O-])cc1 | 2.209 |
| O=Cc1ccccc1C(O)(O)C1(/C=N/O)CCC1 | 2.022 |

**C14H15F3N6S (±0.015 eV)**

| isomer | ΔH relative to the lowest isomer listed (eV) |
| --- | --- |
| CCc1c(S)cnc(C(F)(F)F)c1/C(=N/c1nccnn1)N(C)C | 0.210 |
| CCc1c(S)cnc(C(F)(F)F)c1/C(=N\c1nccnn1)N(C)C | 0.000 |